One bond to hydrogen stretched or pressed: calculated positions (Å) and forces (eV/Å, ±0.009); atoms in the order of the SMILES, hydrogens last

molecule,bond,relaxed length (Å),length (Å),"force on H, away from its neighbour (eV/Å)",energy above the relaxed shape (eV)
O=N[C@@H](CCO)C1CC1,O6–H15,0.958,1.054,-3.587,0.192

O=N[C@@H](CCO)C1CC1

atom x y z Fx Fy Fz
O1 -0.845 -2.589 1.597 -0.004 -0.004 0.005
N2 -1.360 -1.678 0.995 0.012 -0.003 -0.002
C3 -0.383 -0.808 0.279 -0.014 0.017 -0.007
C4 -0.800 -0.797 -1.187 0.041 -0.068 0.024
C5 0.084 0.082 -2.042 0.025 0.108 -0.114
O6 1.419 -0.398 -1.927 2.130 1.787 -2.111
C7 -0.461 0.542 0.939 0.010 -0.009 -0.001
C8 0.780 1.391 0.987 0.003 -0.002 0.015
C9 0.267 0.739 2.239 0.017 -0.019 -0.004
H10 0.613 -1.237 0.403 -0.003 0.000 0.002
H11 -0.768 -1.818 -1.574 -0.006 0.016 0.005
H12 -1.832 -0.448 -1.263 -0.004 0.009 -0.005
H13 -0.254 0.032 -3.080 -0.017 0.006 0.016
H14 0.020 1.120 -1.708 -0.011 0.002 0.005
H15 2.033 0.163 -2.575 -2.152 -1.865 2.183
H16 -1.406 1.055 0.825 -0.006 0.002 -0.003
H17 1.669 0.983 0.530 -0.005 0.001 -0.001
H18 0.659 2.459 0.890 0.003 -0.002 -0.006
H19 0.816 -0.107 2.626 -0.012 0.018 -0.008
H20 -0.194 1.365 2.986 -0.006 0.005 0.007